Computed proton affinities (gas phase, 298.15 K, from a machine-learned potential, ±0.02 eV)

NCC(=S)Br:

ion formed: atom | proton affinity (eV)
[NH3+]CC(=S)Br: N | 9.180
NCC(=[SH+])Br: S | 8.272

NCC(=S)CC1CCC1:

[NH3+]CC(=S)CC1CCC1: N | 9.588

NCC(=S)Cc1ccco1:

[NH3+]CC(=S)Cc1ccco1: N | 9.643

NCCC(=S)Oc1ccccc1:

[NH3+]CCC(=S)Oc1ccccc1: N | 9.862
NCCC(=[SH+])Oc1ccccc1: S | 9.216